Isomers (computed, gas phase, 298.15 K)

**C4H5N7O2S3 (±3 kJ/mol)**

isomer: relative enthalpy (kJ/mol)
NS(=O)(=O)C[C@@H](c1nnsn1)c1nnns1: 0.0
CSc1snnc1NS(=O)(=O)c1nn[nH]n1: 90.3

**C10H12BrNO2 (±1 kJ/mol)**

CO/C(COc1ccccc1)=N/CBr: 0.0
CO/C(COc1ccccc1)=N\CBr: 15.5